Oxime formation with NO by substituent, computed (gas phase, 298.15 K, from a machine-learned potential, ±3 kJ/mol)

substituent: molecule, product, reaction enthalpy (kJ/mol)
- fluoromethyl: COCCC(=O)C(O)CF, COCCC(=NO)C(O)CF + O, -47.8
- 2-hydroxyethyl: COCCC(=O)C(O)CCO, COCCC(=NO)C(O)CCO + O, -46.3
- chloromethyl: COCCC(=O)C(O)CCl, COCCC(=NO)C(O)CCl + O, -43.4
- H: COCCC(=O)CO, COCCC(CO)=NO + O, -42.1
- 2-furyl: COCCC(=O)C(O)c1ccco1, COCCC(=NO)C(O)c1ccco1 + O, -40.6
- propynyl: CC#CC(O)C(=O)CCOC, CC#CC(O)C(CCOC)=NO + O, -38.5